## Bond dissociation enthalpies (calculated, isolated molecules, 298.15 K, some bonds left out, ±0.02 eV)

### NCC(O)CO[N+](=O)[O-]

bond: radicals formed | bond dissociation enthalpy (eV)
C-N: [NH2] + [CH2]C(O)CO[N+](=O)[O-] | 3.821
C-C: [CH2]N + O=[N+]([O-])OC[CH]O | 3.426
C-O: NC[CH]CO[N+](=O)[O-] + [OH] | 4.210
C-C: NC[CH]O + [CH2]O[N+](=O)[O-] | 3.698
C-O: [CH2]C(O)CN + [O][N+](=O)[O-] | 3.591
N-H: [NH]CC(O)CO[N+](=O)[O-] + [H] | 4.346
C-H: N[CH]C(O)CO[N+](=O)[O-] + [H] | 4.009
C-H: NC[C](O)CO[N+](=O)[O-] + [H] | 3.964
O-H: NCC([O])CO[N+](=O)[O-] + [H] | 4.676
N-O: NCC(O)C[O] + O=[N+][O-] | 1.723

### C#CC1CCCC(C(C)C)N1

C-C: [C]#C + CC(C)C1CCC[CH]N1 | 5.079
C-C: C#CC1CCC[CH]N1 + C[CH]C | 3.517
C-C: C#CC1CCCC([CH]C)N1 + [CH3] | 3.794
C-H: [C]#CC1CCCC(C(C)C)N1 + [H] | 5.718
C-H: C#C[C]1CCCC(C(C)C)N1 + [H] | 3.510
C-H: C#CC1[CH]CCC(C(C)C)N1 + [H] | 4.416
C-H: C#CC1C[CH]CC(C(C)C)N1 + [H] | 4.303
C-H: C#CC1CC[CH]C(C(C)C)N1 + [H] | 4.333
C-H: C#CC1CCC[C](C(C)C)N1 + [H] | 3.976
C-H: C#CC1CCCC([C](C)C)N1 + [H] | 4.171
C-H: C#CC1CCCC(C([CH2])C)N1 + [H] | 4.400
N-H: C#CC1CCCC(C(C)C)[N]1 + [H] | 4.160

### NC1NC(S)CCS1

C-N: [NH2] + SC1CCS[CH]N1 | 3.443
C-S: NC1N[CH]CCS1 + [SH] | 2.974
N-H: [NH]C1NC(S)CCS1 + [H] | 4.343
C-H: N[C]1NC(S)CCS1 + [H] | 3.819
N-H: NC1[N]C(S)CCS1 + [H] | 4.130
C-H: NC1N[C](S)CCS1 + [H] | 3.903
S-H: NC1NC([S])CCS1 + [H] | 3.771
C-H: NC1NC(S)[CH]CS1 + [H] | 4.314
C-H: NC1NC(S)C[CH]S1 + [H] | 4.030

### COP(=O)(Cc1ccc(Cl)cc1)OC

C-O: [CH3] + COP([O])(=O)Cc1ccc(Cl)cc1 | 3.952
O-P: C[O] + CO[P](=O)Cc1ccc(Cl)cc1 | 4.785
C-P: CO[P](=O)OC + [CH2]c1ccc(Cl)cc1 | 3.508
C-C: [CH2]P(=O)(OC)OC + Clc1cc[c]cc1 | 4.571
C-Cl: COP(=O)(Cc1cc[c]cc1)OC + [Cl] | 4.209
C-H: [CH2]OP(=O)(Cc1ccc(Cl)cc1)OC + [H] | 4.316
C-H: COP(=O)([CH]c1ccc(Cl)cc1)OC + [H] | 3.918
C-H: COP(=O)(Cc1[c]cc(Cl)cc1)OC + [H] | 4.903
C-H: COP(=O)(Cc1c[c]c(Cl)cc1)OC + [H] | 4.964

### Clc1cscc1-c1ccccc1

C-Cl: [Cl] + [c]1cscc1-c1ccccc1 | 4.196
C-C: Clc1[c]csc1 + [c]1ccccc1 | 5.273
C-H: Clc1[c]scc1-c1ccccc1 + [H] | 5.175
C-H: Clc1cs[c]c1-c1ccccc1 + [H] | 5.116
C-H: Clc1cscc1-c1[c]cccc1 + [H] | 4.899
C-H: Clc1cscc1-c1c[c]ccc1 + [H] | 4.887
C-H: Clc1cscc1-c1cc[c]cc1 + [H] | 4.897

### COC(=O)C1CCN(Cc2ccccc2)C(=O)C1

C-O: [CH3] + [O]C(=O)C1CCN(Cc2ccccc2)C(=O)C1 | 3.823
C-O: C[O] + O=[C]C1CCN(Cc2ccccc2)C(=O)C1 | 4.372
C-C: CO[C]=O + O=C1C[CH]CCN1Cc1ccccc1 | 4.001
C-N: COC(=O)C1CC[N]C(=O)C1 + [CH2]c1ccccc1 | 3.566
C-C: [CH2]N1CCC(C(=O)OC)CC1=O + [c]1ccccc1 | 4.219
C-H: [CH2]OC(=O)C1CCN(Cc2ccccc2)C(=O)C1 + [H] | 4.319
C-H: COC(=O)[C]1CCN(Cc2ccccc2)C(=O)C1 + [H] | 3.962
C-H: COC(=O)C1[CH]CN(Cc2ccccc2)C(=O)C1 + [H] | 4.322
C-H: COC(=O)C1C[CH]N(Cc2ccccc2)C(=O)C1 + [H] | 3.961
C-H: COC(=O)C1CCN([CH]c2ccccc2)C(=O)C1 + [H] | 3.833
C-H: COC(=O)C1CCN(Cc2[c]cccc2)C(=O)C1 + [H] | 4.877
C-H: COC(=O)C1CCN(Cc2c[c]ccc2)C(=O)C1 + [H] | 4.879
C-H: COC(=O)C1CCN(Cc2cc[c]cc2)C(=O)C1 + [H] | 4.891
C-H: COC(=O)C1[CH]C(=O)N(Cc2ccccc2)CC1 + [H] | 4.103